Effects of one substituent (computed, gas phase, 298.15 K, ±0.5 kcal/mol)

**Bond dissociation enthalpy**

{"substituent": "2-thienyl", "molecule": "OCCc1ccc(-c2cccs2)o1", "product": "OCCc1[c]cc(-c2cccs2)o1 + [H]", "bond_dissociation_enthalpy_kcal_per_mol": 120.2}
{"substituent": "H", "molecule": "2-(2-hydroxyethyl)furan, OCCc1ccco1", "product": "OCCc1[c]cco1 + [H]", "bond_dissociation_enthalpy_kcal_per_mol": 120.1}
{"substituent": "chloro", "molecule": "OCCc1ccc(Cl)o1", "product": "OCCc1[c]cc(Cl)o1 + [H]", "bond_dissociation_enthalpy_kcal_per_mol": 120.1}
{"substituent": "mercapto", "molecule": "OCCc1ccc(S)o1", "product": "OCCc1[c]cc(S)o1 + [H]", "bond_dissociation_enthalpy_kcal_per_mol": 119.9}
{"substituent": "acetoxy", "molecule": "CC(=O)Oc1ccc(CCO)o1", "product": "CC(=O)Oc1c[c]c(CCO)o1 + [H]", "bond_dissociation_enthalpy_kcal_per_mol": 119.9}

{"substituent": "H", "molecule": "CCCP(C)C", "product": "[CH3] + [CH2]CP(C)C", "bond_dissociation_enthalpy_kcal_per_mol": 87.9}
{"substituent": "chloro", "molecule": "CP(C)CCCCl", "product": "[CH2]CP(C)C + [CH2]Cl", "bond_dissociation_enthalpy_kcal_per_mol": 87.2}
{"substituent": "fluoromethyl", "molecule": "CP(C)CCCCF", "product": "[CH2]CP(C)C + [CH2]CF", "bond_dissociation_enthalpy_kcal_per_mol": 88.6}
{"substituent": "formyl", "molecule": "CP(C)CCCC=O", "product": "[CH2]CP(C)C + [CH2]C=O", "bond_dissociation_enthalpy_kcal_per_mol": 81.3}
{"substituent": "amino", "molecule": "CP(C)CCCN", "product": "[CH2]CP(C)C + [CH2]N", "bond_dissociation_enthalpy_kcal_per_mol": 80.4}

**Proton affinity**

{"substituent": "fluoro", "molecule": "O=NOCC(O)CF", "product": "O=NOCC([OH2+])CF", "proton_affinity_kcal_per_mol": 185.6}
{"substituent": "tert-butyl", "molecule": "CC(C)(C)CC(O)CON=O", "product": "CC(C)(C)CC([OH2+])CON=O", "proton_affinity_kcal_per_mol": 194.0}
{"substituent": "mercapto", "molecule": "O=NOCC(O)CS", "product": "O=NOCC([OH2+])CS", "proton_affinity_kcal_per_mol": 188.0}
{"substituent": "hydroxymethyl", "molecule": "O=NOCC(O)CCO", "product": "O=NOCC([OH2+])CCO", "proton_affinity_kcal_per_mol": 205.5}
{"substituent": "ethynyl", "molecule": "C#CCC(O)CON=O", "product": "C#CCC([OH2+])CON=O", "proton_affinity_kcal_per_mol": 193.1}